Calculated deprotonation enthalpies (gas phase, 298.15 K, ±0.018 eV)

**C=CC(N)C=O**

ion formed: atom; deprotonation enthalpy (eV)
C=C[C-](N)C=O: C; 14.931
C=CC([NH-])C=O: N; 16.306

**C=CC(S)C=O**

C=CC([S-])C=O: S; 14.639
C=C[C-](S)C=O: C; 14.685

**C=CC([SiH3])C=O**

C=C[C-]([SiH3])C=O: C; 14.715

**C=CCC=CCC=O**

C=CCC=C[CH-]C=O: C; 15.149